Conformers, computed (isolated molecules, atoms numbered as in the SMILES, hydrogens last, from a machine-learned potential, ±0.1 kcal/mol):

C[C@@H]1CCN(C2CC2)C(=O)C1:

{"conformer": "1", "shape": "C4-N5-C6-C7 -135°", "delta_e_kcal_per_mol": 0.00}
{"conformer": "2", "shape": "C4-N5-C6-C7 126°", "delta_e_kcal_per_mol": 0.85}
{"conformer": "3", "shape": "C4-N5-C6-C7 66°", "delta_e_kcal_per_mol": 0.86}
{"conformer": "4", "shape": "C4-N5-C6-C7 134°", "delta_e_kcal_per_mol": 2.69}
{"conformer": "5", "shape": "C4-N5-C6-C7 -130°", "delta_e_kcal_per_mol": 2.97}

C[C@@H]1CCN(CN)C(=O)C1:

{"conformer": "1", "shape": "C4-N5-C6-N7 91°; N5-C6-N7-H21 -58°", "delta_e_kcal_per_mol": 0.00}
{"conformer": "2", "shape": "C4-N5-C6-N7 -111°; N5-C6-N7-H21 -62°", "delta_e_kcal_per_mol": 0.23}
{"conformer": "3", "shape": "C4-N5-C6-N7 80°; N5-C6-N7-H21 -166°", "delta_e_kcal_per_mol": 0.45}
{"conformer": "4", "shape": "C4-N5-C6-N7 -90°; N5-C6-N7-H21 -62°", "delta_e_kcal_per_mol": 0.75}
{"conformer": "5", "shape": "C4-N5-C6-N7 -81°; N5-C6-N7-H21 165°", "delta_e_kcal_per_mol": 1.01}